Conformers of C=C(C)CC(=O)/C=C(\O)NC(C)=O (computed, gas phase, atoms numbered as in the SMILES, hydrogens last, ±0.1 kcal/mol)

conformer: shape | energy above the lowest (kcal/mol)
1: C1-C2-C4-C5 117°; C2-C4-C5-O6 106°; C4-C5-C7-C8 179°; C7-C8-O9-H22 0°; C7-C8-N10-C11 -1°; hydrogen bond O9-H···O6 1.55 Å | 0.00
2: C1-C2-C4-C5 112°; C2-C4-C5-O6 93°; C4-C5-C7-C8 178°; C7-C8-O9-H22 0°; C7-C8-N10-C11 -1°; hydrogen bond O9-H···O6 1.55 Å | 0.07
3: C1-C2-C4-C5 114°; C2-C4-C5-O6 -10°; C4-C5-C7-C8 178°; C7-C8-O9-H22 0°; C7-C8-N10-C11 1°; hydrogen bond O9-H···O6 1.56 Å | 0.61
4: C1-C2-C4-C5 114°; C2-C4-C5-O6 -15°; C4-C5-C7-C8 177°; C7-C8-O9-H22 0°; C7-C8-N10-C11 0°; hydrogen bond O9-H···O6 1.56 Å | 0.69
5: C1-C2-C4-C5 117°; C2-C4-C5-O6 109°; C4-C5-C7-C8 179°; C7-C8-O9-H22 0°; C7-C8-N10-C11 -179°; hydrogen bond O9-H···O6 1.50 Å | 1.39